## Tautomeric equilibria (computed, gas phase, 298.15 K, ±0.3 to 0.9 kcal/mol)

tautomer A,tautomer B,ΔH (A to B) (kcal/mol),ΔG (A to B) (kcal/mol)
C=CCC(F)=NO,C=CCC(F)N=O,17.4,17.4
O=C1CC(O)CN1,OC1=NCC(O)C1,11.3,11.4
O=C1CC(O)CN1,OC1=CC(O)CN1,23.5,23.5
CCc1cccc(NC(=O)CC2CC2)c1,CCc1cccc(NC(O)=CC2CC2)c1,23.0,23.0
CCc1cccc(NC(=O)CC2CC2)c1,CCc1cccc(N=C(O)CC2CC2)c1,11.7,11.5
COC(=O)C1CN(NC(C)=O)CCO1,COC(O)=C1CN(NC(C)=O)CCO1,24.7,24.0
COC(=O)C1CN(NC(C)=O)CCO1,C=C(O)NN1CCOC(=C(O)OC)C1,48.0,48.1
COC(=O)C1CN(NC(C)=O)CCO1,COC(O)=C1CN(N=C(C)O)CCO1,28.7,28.6
COC(=O)C1CN(NC(C)=O)CCO1,COC(=O)C1CN(N=C(C)O)CCO1,5.5,5.6
Cc1cccc(C(=O)C[N+](=O)[O-])c1,Cc1cccc(C(O)=C=[N+]([O-])O)c1,47.2,46.6
Cc1cccc(C(=O)C[N+](=O)[O-])c1,Cc1cccc(C(O)=C[N+](=O)[O-])c1,-0.7,0.3
Cc1cccc(C(=O)C[N+](=O)[O-])c1,Cc1cccc(C(=O)C=[N+]([O-])O)c1,2.6,3.8
NCC(O)C(=O)OCC(=O)O,NC=C(O)C(O)OCC(=O)O,20.3,20.3
NCC(O)C(=O)OCC(=O)O,NC=C(O)C(O)OC=C(O)O,46.8,45.7
NCC(O)C(=O)OCC(=O)O,NCC(=O)C(O)OC=C(O)O,38.0,37.4
NCC(O)C(=O)OCC(=O)O,N=CC(O)C(O)OCC(=O)O,19.5,19.6
CP(CF)c1nnc(Nc2cscc2OC(F)(F)F)s1,CP(CF)c1n[nH]c(=Nc2cscc2OC(F)(F)F)s1,6.5,6.3
COCC(=O)NCC1CC1,COCC(O)=NCC1CC1,15.0,15.8
COCC(=O)NCC1CC1,COC=C(O)NCC1CC1,27.3,27.6